Computed effects of one substituent (gas phase, 298.15 K, ±0.6 kcal/mol)

**Bond dissociation enthalpy**

{"substituent": "dimethylamino", "molecule": "CN(C)c1nc(Cl)c[nH]1", "product": "CN(C)c1nc(Cl)[c][nH]1 + [H]", "bond_dissociation_enthalpy_kcal_per_mol": 115.8}
{"substituent": "amino", "molecule": "Nc1nc(Cl)c[nH]1", "product": "Nc1nc(Cl)[c][nH]1 + [H]", "bond_dissociation_enthalpy_kcal_per_mol": 118.2}
{"substituent": "tert-butyl", "molecule": "CC(C)(C)c1nc(Cl)c[nH]1", "product": "CC(C)(C)c1nc(Cl)[c][nH]1 + [H]", "bond_dissociation_enthalpy_kcal_per_mol": 121.7}
{"substituent": "mercapto", "molecule": "Sc1nc(Cl)c[nH]1", "product": "Sc1nc(Cl)[c][nH]1 + [H]", "bond_dissociation_enthalpy_kcal_per_mol": 121.7}
{"substituent": "methyl", "molecule": "Cc1nc(Cl)c[nH]1", "product": "Cc1nc(Cl)[c][nH]1 + [H]", "bond_dissociation_enthalpy_kcal_per_mol": 121.8}
{"substituent": "ethyl", "molecule": "CCc1nc(Cl)c[nH]1", "product": "CCc1nc(Cl)[c][nH]1 + [H]", "bond_dissociation_enthalpy_kcal_per_mol": 121.8}
{"substituent": "vinyl", "molecule": "C=Cc1nc(Cl)c[nH]1", "product": "C=Cc1nc(Cl)[c][nH]1 + [H]", "bond_dissociation_enthalpy_kcal_per_mol": 121.9}
{"substituent": "aminomethyl", "molecule": "NCc1nc(Cl)c[nH]1", "product": "NCc1nc(Cl)[c][nH]1 + [H]", "bond_dissociation_enthalpy_kcal_per_mol": 121.9}
{"substituent": "isopropyl", "molecule": "CC(C)c1nc(Cl)c[nH]1", "product": "CC(C)c1nc(Cl)[c][nH]1 + [H]", "bond_dissociation_enthalpy_kcal_per_mol": 122.0}
{"substituent": "benzyl", "molecule": "Clc1c[nH]c(Cc2ccccc2)n1", "product": "Clc1[c][nH]c(Cc2ccccc2)n1 + [H]", "bond_dissociation_enthalpy_kcal_per_mol": 122.0}
{"substituent": "phenyl", "molecule": "Clc1c[nH]c(-c2ccccc2)n1", "product": "Clc1[c][nH]c(-c2ccccc2)n1 + [H]", "bond_dissociation_enthalpy_kcal_per_mol": 122.0}
{"substituent": "cyclopropyl", "molecule": "Clc1c[nH]c(C2CC2)n1", "product": "Clc1[c][nH]c(C2CC2)n1 + [H]", "bond_dissociation_enthalpy_kcal_per_mol": 122.0}
{"substituent": "ethynyl", "molecule": "C#Cc1nc(Cl)c[nH]1", "product": "C#Cc1nc(Cl)[c][nH]1 + [H]", "bond_dissociation_enthalpy_kcal_per_mol": 122.0}
{"substituent": "formyl", "molecule": "O=Cc1nc(Cl)c[nH]1", "product": "O=Cc1nc(Cl)[c][nH]1 + [H]", "bond_dissociation_enthalpy_kcal_per_mol": 122.0}
{"substituent": "acetyl", "molecule": "CC(=O)c1nc(Cl)c[nH]1", "product": "CC(=O)c1nc(Cl)[c][nH]1 + [H]", "bond_dissociation_enthalpy_kcal_per_mol": 122.1}
{"substituent": "H", "molecule": "Clc1c[nH]cn1", "product": "Clc1[c][nH]cn1 + [H]", "bond_dissociation_enthalpy_kcal_per_mol": 122.1}
{"substituent": "methylthio", "molecule": "CSc1nc(Cl)c[nH]1", "product": "CSc1nc(Cl)[c][nH]1 + [H]", "bond_dissociation_enthalpy_kcal_per_mol": 122.1}
{"substituent": "hydroxymethyl", "molecule": "OCc1nc(Cl)c[nH]1", "product": "OCc1nc(Cl)[c][nH]1 + [H]", "bond_dissociation_enthalpy_kcal_per_mol": 122.1}
{"substituent": "methoxycarbonyl", "molecule": "COC(=O)c1nc(Cl)c[nH]1", "product": "COC(=O)c1nc(Cl)[c][nH]1 + [H]", "bond_dissociation_enthalpy_kcal_per_mol": 122.1}
{"substituent": "bromo", "molecule": "Clc1c[nH]c(Br)n1", "product": "Clc1[c][nH]c(Br)n1 + [H]", "bond_dissociation_enthalpy_kcal_per_mol": 122.2}
{"substituent": "chloro", "molecule": "Clc1c[nH]c(Cl)n1", "product": "Clc1[c][nH]c(Cl)n1 + [H]", "bond_dissociation_enthalpy_kcal_per_mol": 122.2}
{"substituent": "acetoxy", "molecule": "CC(=O)Oc1nc(Cl)c[nH]1", "product": "CC(=O)Oc1nc(Cl)[c][nH]1 + [H]", "bond_dissociation_enthalpy_kcal_per_mol": 122.2}
{"substituent": "carbamoyl", "molecule": "NC(=O)c1nc(Cl)c[nH]1", "product": "NC(=O)c1nc(Cl)[c][nH]1 + [H]", "bond_dissociation_enthalpy_kcal_per_mol": 122.4}
{"substituent": "hydroxy", "molecule": "Oc1nc(Cl)c[nH]1", "product": "Oc1nc(Cl)[c][nH]1 + [H]", "bond_dissociation_enthalpy_kcal_per_mol": 122.5}
{"substituent": "acetamido", "molecule": "CC(=O)Nc1nc(Cl)c[nH]1", "product": "CC(=O)Nc1nc(Cl)[c][nH]1 + [H]", "bond_dissociation_enthalpy_kcal_per_mol": 122.5}
{"substituent": "cyano", "molecule": "N#Cc1nc(Cl)c[nH]1", "product": "N#Cc1nc(Cl)[c][nH]1 + [H]", "bond_dissociation_enthalpy_kcal_per_mol": 122.5}
{"substituent": "nitro", "molecule": "O=[N+]([O-])c1nc(Cl)c[nH]1", "product": "O=[N+]([O-])c1nc(Cl)[c][nH]1 + [H]", "bond_dissociation_enthalpy_kcal_per_mol": 122.5}
{"substituent": "fluoro", "molecule": "Fc1nc(Cl)c[nH]1", "product": "Fc1nc(Cl)[c][nH]1 + [H]", "bond_dissociation_enthalpy_kcal_per_mol": 122.5}
{"substituent": "methylsulfonyl", "molecule": "CS(=O)(=O)c1nc(Cl)c[nH]1", "product": "CS(=O)(=O)c1nc(Cl)[c][nH]1 + [H]", "bond_dissociation_enthalpy_kcal_per_mol": 122.6}
{"substituent": "trifluoromethyl", "molecule": "FC(F)(F)c1nc(Cl)c[nH]1", "product": "FC(F)(F)c1nc(Cl)[c][nH]1 + [H]", "bond_dissociation_enthalpy_kcal_per_mol": 122.7}
{"substituent": "carboxy", "molecule": "O=C(O)c1nc(Cl)c[nH]1", "product": "O=C(O)c1nc(Cl)[c][nH]1 + [H]", "bond_dissociation_enthalpy_kcal_per_mol": 122.7}

{"substituent": "dimethylamino", "molecule": "CN(C)c1cccc(C(=O)OCC(=O)O)c1", "product": "CN(C)c1cccc(C(=O)O[CH]C(=O)O)c1 + [H]", "bond_dissociation_enthalpy_kcal_per_mol": 91.7}
{"substituent": "methylthio", "molecule": "CSc1cccc(C(=O)OCC(=O)O)c1", "product": "CSc1cccc(C(=O)O[CH]C(=O)O)c1 + [H]", "bond_dissociation_enthalpy_kcal_per_mol": 91.8}
{"substituent": "isopropyl", "molecule": "CC(C)c1cccc(C(=O)OCC(=O)O)c1", "product": "CC(C)c1cccc(C(=O)O[CH]C(=O)O)c1 + [H]", "bond_dissociation_enthalpy_kcal_per_mol": 91.8}
{"substituent": "amino", "molecule": "Nc1cccc(C(=O)OCC(=O)O)c1", "product": "Nc1cccc(C(=O)O[CH]C(=O)O)c1 + [H]", "bond_dissociation_enthalpy_kcal_per_mol": 91.8}
{"substituent": "methyl", "molecule": "Cc1cccc(C(=O)OCC(=O)O)c1", "product": "Cc1cccc(C(=O)O[CH]C(=O)O)c1 + [H]", "bond_dissociation_enthalpy_kcal_per_mol": 91.8}
{"substituent": "cyclopropyl", "molecule": "O=C(O)COC(=O)c1cccc(C2CC2)c1", "product": "O=C(O)[CH]OC(=O)c1cccc(C2CC2)c1 + [H]", "bond_dissociation_enthalpy_kcal_per_mol": 91.8}
{"substituent": "tert-butyl", "molecule": "CC(C)(C)c1cccc(C(=O)OCC(=O)O)c1", "product": "CC(C)(C)c1cccc(C(=O)O[CH]C(=O)O)c1 + [H]", "bond_dissociation_enthalpy_kcal_per_mol": 91.8}
{"substituent": "ethyl", "molecule": "CCc1cccc(C(=O)OCC(=O)O)c1", "product": "CCc1cccc(C(=O)O[CH]C(=O)O)c1 + [H]", "bond_dissociation_enthalpy_kcal_per_mol": 91.9}
{"substituent": "methoxy", "molecule": "COc1cccc(C(=O)OCC(=O)O)c1", "product": "COc1cccc(C(=O)O[CH]C(=O)O)c1 + [H]", "bond_dissociation_enthalpy_kcal_per_mol": 91.9}
{"substituent": "vinyl", "molecule": "C=Cc1cccc(C(=O)OCC(=O)O)c1", "product": "C=Cc1cccc(C(=O)O[CH]C(=O)O)c1 + [H]", "bond_dissociation_enthalpy_kcal_per_mol": 92.0}
{"substituent": "H", "molecule": "O=C(O)COC(=O)c1ccccc1", "product": "O=C(O)[CH]OC(=O)c1ccccc1 + [H]", "bond_dissociation_enthalpy_kcal_per_mol": 92.0}
{"substituent": "hydroxymethyl", "molecule": "O=C(O)COC(=O)c1cccc(CO)c1", "product": "O=C(O)[CH]OC(=O)c1cccc(CO)c1 + [H]", "bond_dissociation_enthalpy_kcal_per_mol": 92.1}
{"substituent": "mercapto", "molecule": "O=C(O)COC(=O)c1cccc(S)c1", "product": "O=C(O)[CH]OC(=O)c1cccc(S)c1 + [H]", "bond_dissociation_enthalpy_kcal_per_mol": 92.1}
{"substituent": "hydroxy", "molecule": "O=C(O)COC(=O)c1cccc(O)c1", "product": "O=C(O)[CH]OC(=O)c1cccc(O)c1 + [H]", "bond_dissociation_enthalpy_kcal_per_mol": 92.1}
{"substituent": "carbamoyl", "molecule": "NC(=O)c1cccc(C(=O)OCC(=O)O)c1", "product": "NC(=O)c1cccc(C(=O)O[CH]C(=O)O)c1 + [H]", "bond_dissociation_enthalpy_kcal_per_mol": 92.1}
{"substituent": "acetyl", "molecule": "CC(=O)c1cccc(C(=O)OCC(=O)O)c1", "product": "CC(=O)c1cccc(C(=O)O[CH]C(=O)O)c1 + [H]", "bond_dissociation_enthalpy_kcal_per_mol": 92.2}
{"substituent": "acetoxy", "molecule": "CC(=O)Oc1cccc(C(=O)OCC(=O)O)c1", "product": "CC(=O)Oc1cccc(C(=O)O[CH]C(=O)O)c1 + [H]", "bond_dissociation_enthalpy_kcal_per_mol": 92.2}
{"substituent": "aminomethyl", "molecule": "NCc1cccc(C(=O)OCC(=O)O)c1", "product": "NCc1cccc(C(=O)O[CH]C(=O)O)c1 + [H]", "bond_dissociation_enthalpy_kcal_per_mol": 92.2}
{"substituent": "fluoro", "molecule": "O=C(O)COC(=O)c1cccc(F)c1", "product": "O=C(O)[CH]OC(=O)c1cccc(F)c1 + [H]", "bond_dissociation_enthalpy_kcal_per_mol": 92.3}
{"substituent": "ethynyl", "molecule": "C#Cc1cccc(C(=O)OCC(=O)O)c1", "product": "C#Cc1cccc(C(=O)O[CH]C(=O)O)c1 + [H]", "bond_dissociation_enthalpy_kcal_per_mol": 92.3}
{"substituent": "methoxycarbonyl", "molecule": "COC(=O)c1cccc(C(=O)OCC(=O)O)c1", "product": "COC(=O)c1cccc(C(=O)O[CH]C(=O)O)c1 + [H]", "bond_dissociation_enthalpy_kcal_per_mol": 92.3}
{"substituent": "chloro", "molecule": "O=C(O)COC(=O)c1cccc(Cl)c1", "product": "O=C(O)[CH]OC(=O)c1cccc(Cl)c1 + [H]", "bond_dissociation_enthalpy_kcal_per_mol": 92.4}
{"substituent": "bromo", "molecule": "O=C(O)COC(=O)c1cccc(Br)c1", "product": "O=C(O)[CH]OC(=O)c1cccc(Br)c1 + [H]", "bond_dissociation_enthalpy_kcal_per_mol": 92.4}
{"substituent": "trifluoromethyl", "molecule": "O=C(O)COC(=O)c1cccc(C(F)(F)F)c1", "product": "O=C(O)[CH]OC(=O)c1cccc(C(F)(F)F)c1 + [H]", "bond_dissociation_enthalpy_kcal_per_mol": 92.5}
{"substituent": "carboxy", "molecule": "O=C(O)COC(=O)c1cccc(C(=O)O)c1", "product": "O=C(O)[CH]OC(=O)c1cccc(C(=O)O)c1 + [H]", "bond_dissociation_enthalpy_kcal_per_mol": 92.5}
{"substituent": "formyl", "molecule": "O=Cc1cccc(C(=O)OCC(=O)O)c1", "product": "O=Cc1cccc(C(=O)O[CH]C(=O)O)c1 + [H]", "bond_dissociation_enthalpy_kcal_per_mol": 92.5}
{"substituent": "cyano", "molecule": "N#Cc1cccc(C(=O)OCC(=O)O)c1", "product": "N#Cc1cccc(C(=O)O[CH]C(=O)O)c1 + [H]", "bond_dissociation_enthalpy_kcal_per_mol": 92.9}
{"substituent": "nitro", "molecule": "O=C(O)COC(=O)c1cccc([N+](=O)[O-])c1", "product": "O=C(O)[CH]OC(=O)c1cccc([N+](=O)[O-])c1 + [H]", "bond_dissociation_enthalpy_kcal_per_mol": 93.0}
{"substituent": "methylsulfonyl", "molecule": "CS(=O)(=O)c1cccc(C(=O)OCC(=O)O)c1", "product": "CS(=O)(=O)c1cccc(C(=O)O[CH]C(=O)O)c1 + [H]", "bond_dissociation_enthalpy_kcal_per_mol": 93.1}
{"substituent": "acetamido", "molecule": "CC(=O)Nc1cccc(C(=O)OCC(=O)O)c1", "product": "CC(=O)Nc1cccc(C(=O)O[CH]C(=O)O)c1 + [H]", "bond_dissociation_enthalpy_kcal_per_mol": 95.1}

**Proton affinity**

{"substituent": "nitro", "molecule": "N=C(Cc1ccco1)OC[N+](=O)[O-]", "product": "[NH2+]=C(Cc1ccco1)OC[N+](=O)[O-]", "proton_affinity_kcal_per_mol": 214.4}
{"substituent": "fluoro", "molecule": "N=C(Cc1ccco1)OCF", "product": "[NH2+]=C(Cc1ccco1)OCF", "proton_affinity_kcal_per_mol": 222.3}
{"substituent": "H", "molecule": "COC(=N)Cc1ccco1", "product": "COC(=[NH2+])Cc1ccco1", "proton_affinity_kcal_per_mol": 226.2}
{"substituent": "ethynyl", "molecule": "C#CCOC(=N)Cc1ccco1", "product": "C#CCOC(=[NH2+])Cc1ccco1", "proton_affinity_kcal_per_mol": 226.9}
{"substituent": "acetyl", "molecule": "CC(=O)COC(=N)Cc1ccco1", "product": "CC(=O)COC(=[NH2+])Cc1ccco1", "proton_affinity_kcal_per_mol": 227.5}
{"substituent": "vinyl", "molecule": "C=CCOC(=N)Cc1ccco1", "product": "C=CCOC(=[NH2+])Cc1ccco1", "proton_affinity_kcal_per_mol": 228.3}
{"substituent": "propargyl", "molecule": "C#CCCOC(=N)Cc1ccco1", "product": "C#CCCOC(=[NH2+])Cc1ccco1", "proton_affinity_kcal_per_mol": 229.0}
{"substituent": "dimethylamino", "molecule": "CN(C)COC(=N)Cc1ccco1", "product": "CN(C)COC(=[NH2+])Cc1ccco1", "proton_affinity_kcal_per_mol": 233.3}